## Geometry and vibrations (calculated, isolated molecules, Å, at the energy minimum)

### CP(C)c1nc[nH]c1CO[C@@]1(C)CCC[C@@H]2CCC[C@H]21, C16H27N2OP

47
CP(C)c1nc[nH]c1CO[C@@]1(C)CCC[C@@H]2CCC[C@H]21 C16H27N2OP
C -1.4431 -0.7027 -5.4499
P -1.4686 -1.0056 -3.6389
C -3.2826 -0.9066 -3.3633
C -1.0107 0.6437 -3.0523
N -1.6539 1.8127 -3.4443
C -1.0795 2.7693 -2.7623
N -0.0884 2.2956 -1.9571
C -0.0392 0.9365 -2.1273
C 0.9434 0.0912 -1.3907
O 1.0447 0.4488 -0.0215
C 0.1725 -0.2382 0.8942
C -1.2896 0.0914 0.6245
C 0.4219 -1.7626 0.8119
C 0.3247 -2.4429 2.1760
C 1.4353 -1.9512 3.1224
C 1.7993 -0.5007 2.8089
C 2.2759 0.3795 3.9554
C 2.1584 1.7897 3.3678
C 0.9031 1.7502 2.4633
C 0.5767 0.2531 2.2893
H -1.9124 -1.5452 -5.9578
H -1.9739 0.2164 -5.6962
H -0.4129 -0.6264 -5.7943
H -3.7647 -1.7581 -3.8434
H -3.4923 -0.9541 -2.2952
H -3.6866 0.0213 -3.7665
H -1.3347 3.8143 -2.8063
H 0.4535 2.8139 -1.2889
H 0.6793 -0.9569 -1.5352
H 1.9436 0.2387 -1.8020
H -1.4690 1.1622 0.7263
H -1.5947 -0.2183 -0.3740
H -1.9164 -0.4339 1.3468
H 1.4281 -1.9197 0.4150
H -0.2774 -2.2208 0.1099
H -0.6555 -2.2361 2.6114
H 0.3804 -3.5245 2.0530
H 1.0973 -2.0313 4.1586
H 2.3156 -2.5893 3.0279
H 2.5603 -0.4737 2.0216
H 1.5948 0.2621 4.8037
H 3.2822 0.1434 4.3012
H 3.0409 1.9978 2.7612
H 2.1008 2.5635 4.1316
H 1.1001 2.2208 1.5031
H 0.0680 2.2764 2.9244
H -0.2549 0.0062 2.9578

Harmonic vibrations (cm^-1): 4, 18, 35, 50, 59, 79, 118, 122, 171, 177, 190, 200, 209, 214, 222, 239, 251, 284, 293, 320, 331, 371, 385, 399, 455, 458, 471, 488, 504, 555, 581, 612, 624, 657, 693, 700, 711, 726, 768, 810, 819, 834, 837, 854, 884, 891, 892, 918, 919, 938, 946, 950, 970, 976, 1005, 1007, 1018, 1041, 1055, 1071, 1084, 1094, 1106, 1120, 1128, 1144, 1177, 1192, 1202, 1210, 1220, 1238, 1250, 1264, 1276, 1293, 1308, 1309, 1310, 1317, 1325, 1325, 1342, 1349, 1366, 1370, 1376, 1377, 1387, 1399, 1405, 1410, 1451, 1462, 1472, 1474, 1485, 1490, 1492, 1493, 1495, 1498, 1502, 1504, 1512, 1517, 1522, 1602, 3004, 3015, 3025, 3028, 3029, 3030, 3032, 3032, 3038, 3042, 3048, 3062, 3070, 3078, 3089, 3091, 3097, 3099, 3107, 3120, 3121, 3123, 3123, 3127, 3129, 3254, 3659
Zero-point energy: 259.8 kcal/mol
Entropy at 298.15 K (vibrations below 60 cm^-1 counted as 60): 619.7 J/(mol K)
Rotational constants (GHz): 0.644, 0.168, 0.147

### CP(C)c1ncc(C(=O)N(C#N)c2nnns2)c(Cl)c1/C=N\O, C11H9ClN7O2PS

32
CP(C)c1ncc(C(=O)N(C#N)c2nnns2)c(Cl)c1/C=N\O C11H9ClN7O2PS
C -0.6046 4.0174 -1.6904
P -0.6793 3.4484 0.0430
C 0.9740 3.9965 0.6370
C -0.2959 1.6610 -0.1806
N -0.0485 1.2001 -1.4129
C 0.2165 -0.0943 -1.5574
C 0.2396 -0.9969 -0.4997
C 0.5607 -2.4184 -0.7853
O 1.6231 -2.8085 -1.2001
N -0.4892 -3.3414 -0.5923
C -1.7318 -2.9222 -0.2532
N -2.7780 -2.5121 0.0236
C -0.2746 -4.7069 -0.7833
N -1.2340 -5.5659 -0.5765
N -0.7944 -6.8278 -0.8189
N 0.4228 -6.9286 -1.1877
S 1.1790 -5.4318 -1.2843
C -0.0096 -0.5151 0.7832
Cl 0.0330 -1.5904 2.1217
C -0.2909 0.8340 0.9588
C -0.6107 1.3991 2.2896
N 0.2132 1.5642 3.2517
O 1.4999 1.1564 2.8968
H 0.3145 3.7082 -2.1833
H -1.4522 3.6198 -2.2442
H -0.6762 5.1049 -1.6834
H 1.1748 3.5770 1.6208
H 1.7632 3.6971 -0.0523
H 0.9634 5.0826 0.7224
H 0.4174 -0.4425 -2.5631
H -1.6198 1.7323 2.4938
H 1.9945 1.3037 3.7067

Harmonic vibrations (cm^-1): 25, 28, 35, 53, 61, 66, 75, 100, 122, 129, 136, 144, 159, 165, 182, 192, 201, 210, 240, 274, 282, 321, 327, 347, 375, 384, 418, 437, 461, 486, 493, 514, 556, 579, 585, 601, 620, 660, 674, 690, 723, 735, 741, 758, 790, 802, 837, 864, 870, 891, 921, 924, 943, 954, 976, 986, 1067, 1113, 1149, 1197, 1235, 1241, 1291, 1318, 1324, 1333, 1336, 1365, 1366, 1398, 1455, 1460, 1462, 1475, 1477, 1483, 1559, 1611, 1691, 1773, 2310, 3035, 3042, 3123, 3132, 3142, 3145, 3175, 3189, 3833
Zero-point energy: 129.3 kcal/mol
Entropy at 298.15 K (vibrations below 60 cm^-1 counted as 60): 670.8 J/(mol K)
Rotational constants (GHz): 0.488, 0.110, 0.103

### CP(C)c1ncc([C@@H](CO)S[C@@H]2CCCNCN2)cn1, C13H23N4OPS

43
CP(C)c1ncc([C@@H](CO)S[C@@H]2CCCNCN2)cn1 C13H23N4OPS
C 4.1865 -1.6120 -3.2070
P 2.9359 -2.4682 -2.1750
C 1.9979 -3.3788 -3.4585
C 1.7849 -1.0739 -1.8832
N 2.3380 0.1095 -1.5699
C 1.4963 1.0918 -1.2644
C 0.1108 0.9380 -1.2500
C -0.7957 2.0987 -0.9205
C -2.2904 1.8060 -1.0344
O -2.7550 0.8000 -0.1710
S -0.3218 3.0062 0.5989
C -0.5229 1.9389 2.0636
C 0.3105 0.6468 2.1057
C -0.4065 -0.6625 1.7739
C -1.2208 -1.2164 2.9432
N -2.4298 -0.4868 3.3012
C -2.2496 0.9166 3.5406
N -1.9422 1.7145 2.3338
C -0.3480 -0.3272 -1.6005
N 0.4750 -1.3331 -1.9129
H 3.7335 -1.1046 -4.0587
H 4.9025 -2.3506 -3.5660
H 4.7133 -0.8822 -2.5974
H 1.1075 -3.8139 -3.0121
H 2.6278 -4.1829 -3.8383
H 1.7002 -2.7315 -4.2832
H 1.9406 2.0458 -1.0030
H -0.5946 2.8917 -1.6508
H -2.4974 1.4689 -2.0525
H -2.8271 2.7466 -0.8809
H -2.5819 1.0945 0.7487
H -0.0906 2.6220 2.8073
H 1.1695 0.7842 1.4521
H 0.7173 0.5536 3.1166
H -1.0478 -0.5549 0.9006
H 0.3559 -1.4018 1.5172
H -0.5836 -1.2568 3.8318
H -1.5195 -2.2411 2.7239
H -3.1381 -0.6175 2.5901
H -1.4698 1.0359 4.3000
H -3.1763 1.3184 3.9471
H -2.3891 2.6211 2.4050
H -1.4056 -0.5529 -1.6110

Harmonic vibrations (cm^-1): 19, 26, 37, 74, 80, 84, 112, 119, 167, 168, 172, 184, 186, 222, 235, 257, 262, 279, 294, 297, 324, 344, 356, 375, 390, 394, 439, 480, 497, 566, 576, 587, 648, 650, 689, 703, 739, 747, 770, 787, 798, 833, 834, 841, 880, 889, 891, 908, 925, 937, 956, 972, 978, 991, 1002, 1029, 1048, 1062, 1065, 1078, 1120, 1128, 1170, 1176, 1206, 1217, 1225, 1242, 1250, 1254, 1262, 1282, 1303, 1314, 1316, 1327, 1330, 1332, 1366, 1375, 1395, 1403, 1406, 1412, 1417, 1444, 1462, 1462, 1466, 1472, 1479, 1486, 1491, 1494, 1506, 1509, 1522, 1529, 1572, 1625, 2964, 3004, 3012, 3018, 3020, 3029, 3035, 3037, 3042, 3067, 3091, 3096, 3105, 3117, 3122, 3122, 3148, 3149, 3158, 3196, 3381, 3510, 3526
Zero-point energy: 228.7 kcal/mol
Entropy at 298.15 K (vibrations below 60 cm^-1 counted as 60): 621.9 J/(mol K)
Rotational constants (GHz): 0.508, 0.166, 0.151

### CP(C)c1ncc(/C=C/[C@@H]2CCC[C@H]2N)nn1, C12H19N4P

36
CP(C)c1ncc(/C=C/[C@@H]2CCC[C@H]2N)nn1 C12H19N4P
C 0.5449 -4.5189 -4.1543
P -0.7091 -3.2085 -4.3998
C 0.2096 -2.0428 -5.4789
C -0.5357 -2.3127 -2.8135
N -0.8687 -1.0020 -2.8126
C -0.8021 -0.4056 -1.6433
C -0.4184 -1.1013 -0.4822
C -0.3213 -0.5027 0.8480
C -0.4685 0.7970 1.1330
C -0.3372 1.3729 2.4995
C -1.5012 2.2845 2.9147
C -0.9108 3.2571 3.9649
C 0.6004 2.9700 3.9894
C 0.8801 2.2893 2.6564
N 2.1207 1.5318 2.6587
N -0.1272 -2.4003 -0.5551
N -0.1826 -3.0136 -1.7375
H 0.6641 -5.0567 -5.0947
H 0.1958 -5.2141 -3.3952
H 1.5054 -4.1110 -3.8423
H 1.2167 -1.8486 -5.1099
H -0.3395 -1.1060 -5.5379
H 0.2704 -2.4732 -6.4777
H -1.0681 0.6436 -1.6087
H -0.1055 -1.2107 1.6398
H -0.6715 1.5116 0.3389
H -0.2140 0.5624 3.2232
H -2.3445 1.7101 3.2927
H -1.8567 2.8372 2.0431
H -1.3559 3.1097 4.9467
H -1.1072 4.2892 3.6792
H 1.2012 3.8661 4.1424
H 0.8511 2.2605 4.7796
H 0.8341 3.0450 1.8561
H 2.9160 2.1488 2.7574
H 2.2352 1.0420 1.7796

Harmonic vibrations (cm^-1): 11, 30, 40, 44, 52, 72, 121, 132, 159, 175, 186, 189, 224, 232, 256, 273, 299, 335, 352, 385, 401, 443, 458, 534, 550, 577, 638, 652, 689, 721, 740, 770, 806, 834, 837, 857, 859, 874, 891, 925, 926, 953, 963, 973, 984, 1003, 1019, 1045, 1062, 1076, 1085, 1136, 1150, 1176, 1202, 1211, 1238, 1248, 1273, 1285, 1290, 1314, 1317, 1325, 1330, 1332, 1335, 1344, 1369, 1398, 1405, 1425, 1462, 1465, 1474, 1479, 1495, 1502, 1523, 1531, 1598, 1655, 1702, 2933, 3035, 3039, 3040, 3047, 3051, 3069, 3095, 3104, 3121, 3123, 3124, 3126, 3146, 3150, 3170, 3171, 3496, 3582
Zero-point energy: 189.2 kcal/mol
Entropy at 298.15 K (vibrations below 60 cm^-1 counted as 60): 582.3 J/(mol K)
Rotational constants (GHz): 1.398, 0.132, 0.130

### CP(C)c1ncc(F)[nH]1, C5H8FN2P

17
CP(C)c1ncc(F)[nH]1 C5H8FN2P
C -1.6917 -1.5389 0.2352
P -0.6502 -0.7806 -1.0703
C -1.6584 0.7096 -1.4261
C 0.6039 -0.0097 -0.0016
N 0.4084 0.7681 1.0437
C 1.6536 1.1053 1.5274
C 2.5948 0.5101 0.7460
F 3.9171 0.5195 0.7876
N 1.9474 -0.1946 -0.2188
H -1.1680 -2.3867 0.6731
H -1.9222 -0.8153 1.0156
H -2.6142 -1.9020 -0.2171
H -1.8847 1.2515 -0.5090
H -2.5840 0.4009 -1.9112
H -1.1161 1.3631 -2.1070
H 1.7962 1.7380 2.3838
H 2.3683 -0.7383 -0.9513

Harmonic vibrations (cm^-1): 29, 107, 147, 200, 210, 245, 254, 300, 353, 443, 464, 526, 646, 682, 696, 710, 730, 822, 838, 894, 923, 966, 982, 1053, 1148, 1154, 1284, 1314, 1329, 1401, 1450, 1462, 1470, 1471, 1474, 1485, 1643, 3036, 3037, 3128, 3129, 3136, 3136, 3278, 3661
Zero-point energy: 81.3 kcal/mol
Entropy at 298.15 K (vibrations below 60 cm^-1 counted as 60): 402.0 J/(mol K)
Rotational constants (GHz): 3.366, 0.756, 0.734